**Calculated reaction thermochemistry (gas phase, 298.15 K, ±5 kJ/mol)**

reaction: reaction enthalpy (kJ/mol); Gibbs energy of reaction (kJ/mol)
- C#Cc1c(C(=O)Cc2ccccc2F)cnc(CO)c1OC + hydrogen cyanide, C#N = C#Cc1c(C(O)(C#N)Cc2ccccc2F)cnc(CO)c1OC: -40; 7
- C#Cc1c(C(=O)Cc2ccccc2F)cnc(CO)c1OC + water, O = C#Cc1c(C(O)(O)Cc2ccccc2F)cnc(CO)c1OC: -23; 27
- C#Cc1c(C(=O)Cc2ccccc2F)cnc(CO)c1OC + nitric acid, O[N+](=O)[O-] = C#Cc1c(C(=O)Cc2c(F)cccc2[N+](=O)[O-])cnc(CO)c1OC + water, O: -114; -108
- C#Cc1c(C(=O)Cc2ccccc2F)cnc(CO)c1OC + hydrogen, [H][H] = C#Cc1c(C(O)Cc2ccccc2F)cnc(CO)c1OC: -72; -36